Computed conformers (isolated molecules, atoms numbered as in the SMILES, hydrogens last, machine-learned potential, ±0.4 kJ/mol):

COC(=O)[C@@]1(NN)C[C@@H](Br)CN1CCO

| conformer | shape | relative energy (kJ/mol) |
| --- | --- | --- |
| 1 | C1-O2-C3-O4 4°; O2-C3-C5-N6 167°; C3-C5-N6-N7 -53°; C5-N6-N7-H20 87°; C11-N12-C13-C14 165° | 0.0 |
| 2 | C1-O2-C3-O4 1°; O2-C3-C5-N6 27°; C3-C5-N6-N7 -177°; C5-N6-N7-H20 -145°; C11-N12-C13-C14 -151°; hydrogen bond O15-H···N12 2.08 Å | 0.2 |
| 3 | C1-O2-C3-O4 -3°; O2-C3-C5-N6 2°; C3-C5-N6-N7 71°; C5-N6-N7-H20 -132°; C11-N12-C13-C14 -152° | 3.4 |
| 4 | C1-O2-C3-O4 1°; O2-C3-C5-N6 -147°; C3-C5-N6-N7 55°; C5-N6-N7-H20 -89°; C11-N12-C13-C14 -80°; hydrogen bond O15-H···N12 2.27 Å | 4.1 |
| 5 | C1-O2-C3-O4 -3°; O2-C3-C5-N6 41°; C3-C5-N6-N7 52°; C5-N6-N7-H20 150°; C11-N12-C13-C14 -85°; hydrogen bond O15-H···N12 2.25 Å | 5.9 |

COC(=O)[C@@]1(NN)C[C@H](Br)CN1CCO

| conformer | shape | relative energy (kJ/mol) |
| --- | --- | --- |
| 1 | C1-O2-C3-O4 -6°; O2-C3-C5-N6 -22°; C3-C5-N6-N7 175°; C5-N6-N7-H20 72°; C11-N12-C13-C14 -169° | 0.0 |
| 2 | C1-O2-C3-O4 1°; O2-C3-C5-N6 34°; C3-C5-N6-N7 -173°; C5-N6-N7-H20 91°; C11-N12-C13-C14 -84°; hydrogen bond O15-H···N12 2.25 Å | 2.3 |
| 3 | C1-O2-C3-O4 -1°; O2-C3-C5-N6 -46°; C3-C5-N6-N7 176°; C5-N6-N7-H20 87°; C11-N12-C13-C14 -75°; hydrogen bond O15-H···N12 2.26 Å | 3.8 |
| 4 | C1-O2-C3-O4 0°; O2-C3-C5-N6 -155°; C3-C5-N6-N7 -161°; C5-N6-N7-H20 -88°; C11-N12-C13-C14 -75° | 9.3 |
| 5 | C1-O2-C3-O4 2°; O2-C3-C5-N6 159°; C3-C5-N6-N7 170°; C5-N6-N7-H20 153°; C11-N12-C13-C14 -168° | 12.2 |

O=S(=O)(NCBr)c1cccc(C(F)(F)F)c1

| conformer | shape | relative energy (kJ/mol) |
| --- | --- | --- |
| 1 | O1-S2-N4-C5 43°; S2-N4-C5-Br6 85°; O1-S2-C7-C8 -11°; C10-C11-C12-F13 69° | 0.0 |
| 2 | O1-S2-N4-C5 -173°; S2-N4-C5-Br6 -86°; O1-S2-C7-C8 -30°; C10-C11-C12-F13 43° | 0.0 |
| 3 | O1-S2-N4-C5 41°; S2-N4-C5-Br6 85°; O1-S2-C7-C8 -12°; C10-C11-C12-F13 -33° | 0.0 |
| 4 | O1-S2-N4-C5 -42°; S2-N4-C5-Br6 -86°; O1-S2-C7-C8 -166°; C10-C11-C12-F13 -141° | 0.2 |
| 5 | O1-S2-N4-C5 -174°; S2-N4-C5-Br6 -86°; O1-S2-C7-C8 -32°; C10-C11-C12-F13 -117° | 0.3 |

CSc1cccc(OCC(C)C)c1

| conformer | shape | relative energy (kJ/mol) |
| --- | --- | --- |
| 1 | C1-S2-C3-C4 179°; C6-C7-O8-C9 1°; C7-O8-C9-C10 178°; O8-C9-C10-C11 -62° | 0.0 |
| 2 | C1-S2-C3-C4 -179°; C6-C7-O8-C9 1°; C7-O8-C9-C10 179°; O8-C9-C10-C11 -62° | 1.3 |
| 3 | C1-S2-C3-C4 2°; C6-C7-O8-C9 -1°; C7-O8-C9-C10 -177°; O8-C9-C10-C11 63° | 2.9 |
| 4 | C1-S2-C3-C4 -52°; C6-C7-O8-C9 -179°; C7-O8-C9-C10 178°; O8-C9-C10-C11 -61° | 4.6 |
| 5 | C1-S2-C3-C4 61°; C6-C7-O8-C9 -1°; C7-O8-C9-C10 -178°; O8-C9-C10-C11 62° | 5.5 |